# Computed reaction enthalpies from bond strengths (isolated molecules, 298.15 K, bond dissociation enthalpies in kJ/mol, machine-learned potential, ±2 kJ/mol)

CC#C[SiH2]OCN(C)C + methane (C) → CC#C[SiH2]C + CN(C)CO; broken Si-O in CC#C[SiH2]OCN(C)C 477.9, C-H in methane (C) 438.0; formed Si-C in CC#C[SiH2]C 373.1, O-H in CN(C)CO 438.5; ΔH 915.9 - 811.6 = 104.3 kJ/mol

CC#CCCOC(C)=O + hydrogen fluoride (F) → CC(=O)OCF + CC#CC; broken C-C in CC#CCCOC(C)=O 326.2, F-H in hydrogen fluoride (F) 570.3; formed C-F in CC(=O)OCF 481.3, C-H in CC#CC 379.9; ΔH 896.5 - 861.2 = 35.3 kJ/mol

CC(=O)Nc1cccc(OCCN)c1 + hydrogen sulfide (S) → NCS + COc1cccc(NC(C)=O)c1; broken C-C in CC(=O)Nc1cccc(OCCN)c1 343.5, S-H in hydrogen sulfide (S) 380.5; formed C-S in NCS 288.9, C-H in COc1cccc(NC(C)=O)c1 410.1; ΔH 724.0 - 699.0 = 25.0 kJ/mol

CSCCCCCC(C)(C)C + hydrogen fluoride (F) → CC(C)(C)CCCCF + dimethyl sulfide (CSC); broken C-C in CSCCCCCC(C)(C)C 340.7, F-H in hydrogen fluoride (F) 570.3; formed C-F in CC(C)(C)CCCCF 473.8, C-H in dimethyl sulfide (CSC) 391.1; ΔH 911.0 - 864.9 = 46.1 kJ/mol